Computed enthalpies of isomers (gas phase, 298.15 K, machine-learned potential, ±0.5 kcal/mol)

**C7H15NOS**

{"isomer": "CS[C@H]1CC[C@H](CN)CO1", "relative_enthalpy_kcal_per_mol": 0.0}
{"isomer": "CCO[C@H]1NCCCCS1", "relative_enthalpy_kcal_per_mol": 5.3}
{"isomer": "C[C@]1(NO)CCCC[C@@H]1S", "relative_enthalpy_kcal_per_mol": 17.6}

**C7H8N2O4**

{"isomer": "N=C(Cc1ccco1)OC[N+](=O)[O-]", "relative_enthalpy_kcal_per_mol": 78.4}
{"isomer": "CC(=O)Oc1cc(OC(C)=O)[nH]n1", "relative_enthalpy_kcal_per_mol": 0.0}
{"isomer": "CC(=O)Nc1cc(OC(C)=O)on1", "relative_enthalpy_kcal_per_mol": 13.6}

**C12H12ClNO**

{"isomer": "C=C(C)[C@H]1C(=O)N[C@@H]1c1ccc(Cl)cc1", "relative_enthalpy_kcal_per_mol": 0.0}
{"isomer": "C=CC[C@H]1NC(=O)[C@H]1c1ccc(Cl)cc1", "relative_enthalpy_kcal_per_mol": 3.0}
{"isomer": "O=C1N[C@H](c2ccc(Cl)cc2)[C@H]1C1CC1", "relative_enthalpy_kcal_per_mol": 8.8}

**C16H21N4O2P**

{"isomer": "CP(C)[C@H]1[C@H](C#N)[C@@H]([N+](=O)[O-])[C@]2(Nc3ccccn3)CCC[C@@H]12", "relative_enthalpy_kcal_per_mol": 6.0}
{"isomer": "CP(C)[C@H]1[C@@H](C#N)[C@H]([N+](=O)[O-])[C@@]2(Nc3ccccn3)CCC[C@@H]12", "relative_enthalpy_kcal_per_mol": 0.3}
{"isomer": "CP(C)[C@H]1[C@@H](C#N)[C@@H]([N+](=O)[O-])[C@]2(Nc3ccccn3)CCC[C@H]12", "relative_enthalpy_kcal_per_mol": 0.0}
{"isomer": "CP(C)[C@H]1[C@@H](C#N)[C@H]([N+](=O)[O-])[C@@]2(Nc3ccccn3)CCC[C@H]12", "relative_enthalpy_kcal_per_mol": 8.1}